Computed bond dissociation enthalpies (isolated molecules, 298.15 K, ±0.6 kcal/mol):

CC(=O)NCNC(=O)OCC(=O)O:

bond: radicals formed | bond dissociation enthalpy (kcal/mol)
- C-C: [CH3] (methyl radical) + O=[C]NCNC(=O)OCC(=O)O | 90.1
- C-N: C[C]=O (acetyl radical) + [NH]CNC(=O)OCC(=O)O | 100.5
- C-N: CC([NH])=O + [CH2]NC(=O)OCC(=O)O | 94.7
- C-N: [CH2]NC(C)=O + [NH]C(=O)OCC(=O)O | 95.3
- C-N: CC(=O)NC[NH] + O=[C]OCC(=O)O | 106.8
- C-O: CC(=O)NCN[C]=O + [O]CC(=O)O | 102.1
- C-O: CC(=O)NCNC([O])=O + [CH2]C(=O)O | 84.4
- C-C: [CH2]OC(=O)NCNC(C)=O + O=[C]O | 90.5
- C-O: CC(=O)NCNC(=O)OC[C]=O + [OH] (hydroxyl radical) | 109.2
- C-H: [CH2]C(=O)NCNC(=O)OCC(=O)O + [H] (hydrogen atom) | 99.3
- N-H: CC(=O)[N]CNC(=O)OCC(=O)O + [H] (hydrogen atom) | 109.6
- C-H: CC(=O)N[CH]NC(=O)OCC(=O)O + [H] (hydrogen atom) | 94.5
- N-H: CC(=O)NC[N]C(=O)OCC(=O)O + [H] (hydrogen atom) | 110.6
- C-H: CC(=O)NCNC(=O)O[CH]C(=O)O + [H] (hydrogen atom) | 94.6
- O-H: CC(=O)NCNC(=O)OCC([O])=O + [H] (hydrogen atom) | 111.3

CC(=O)NCNC(=O)OCC(C)(C)C:

- C-C: [CH3] (methyl radical) + CC(C)(C)COC(=O)NCN[C]=O | 89.5
- C-N: C[C]=O (acetyl radical) + CC(C)(C)COC(=O)NC[NH] | 99.5
- C-N: CC([NH])=O + [CH2]NC(=O)OCC(C)(C)C | 94.1
- C-N: [CH2]NC(C)=O + CC(C)(C)COC([NH])=O | 94.1
- C-N: CC(=O)NC[NH] + CC(C)(C)CO[C]=O | 104.0
- C-O: CC(=O)NCN[C]=O + CC(C)(C)C[O] | 99.9
- C-O: CC(=O)NCNC([O])=O + [CH2]C(C)(C)C | 91.7
- C-C: [CH2]OC(=O)NCNC(C)=O + C[C](C)C (tert-butyl radical) | 87.7
- C-C: C[C](C)COC(=O)NCNC(C)=O + [CH3] (methyl radical) | 87.9
- C-H: [CH2]C(=O)NCNC(=O)OCC(C)(C)C + [H] (hydrogen atom) | 98.3
- N-H: CC(=O)[N]CNC(=O)OCC(C)(C)C + [H] (hydrogen atom) | 109.4
- C-H: CC(=O)N[CH]NC(=O)OCC(C)(C)C + [H] (hydrogen atom) | 93.7
- N-H: CC(=O)NC[N]C(=O)OCC(C)(C)C + [H] (hydrogen atom) | 110.3
- C-H: CC(=O)NCNC(=O)O[CH]C(C)(C)C + [H] (hydrogen atom) | 98.9
- C-H: [CH2]C(C)(C)COC(=O)NCNC(C)=O + [H] (hydrogen atom) | 102.6

CC(=O)NCNC(=O)OCC(N)=O:

- C-C: [CH3] (methyl radical) + NC(=O)COC(=O)NCN[C]=O | 90.0
- C-N: C[C]=O (acetyl radical) + [NH]CNC(=O)OCC(N)=O | 98.6
- C-N: CC([NH])=O + [CH2]NC(=O)OCC(N)=O | 94.1
- C-N: [CH2]NC(C)=O + [NH]C(=O)OCC(N)=O | 94.8
- C-N: CC(=O)NC[NH] + NC(=O)CO[C]=O | 105.3
- C-O: CC(=O)NCN[C]=O + NC(=O)C[O] | 98.7
- C-O: CC(=O)NCNC([O])=O + [CH2]C(N)=O | 86.1
- C-C: [CH2]OC(=O)NCNC(C)=O + N[C]=O | 86.2
- C-N: CC(=O)NCNC(=O)OC[C]=O + [NH2] (amino radical) | 99.7
- C-H: [CH2]C(=O)NCNC(=O)OCC(N)=O + [H] (hydrogen atom) | 98.8
- N-H: CC(=O)[N]CNC(=O)OCC(N)=O + [H] (hydrogen atom) | 111.0
- C-H: CC(=O)N[CH]NC(=O)OCC(N)=O + [H] (hydrogen atom) | 99.7
- N-H: CC(=O)NC[N]C(=O)OCC(N)=O + [H] (hydrogen atom) | 108.2
- C-H: CC(=O)NCNC(=O)O[CH]C(N)=O + [H] (hydrogen atom) | 92.8
- N-H: CC(=O)NCNC(=O)OCC([NH])=O + [H] (hydrogen atom) | 113.6